**Calculated bond dissociation enthalpy by substituent (gas phase, 298.15 K, machine-learned potential, ±0.5 kcal/mol)**

substituent,molecule,product,bond dissociation enthalpy (kcal/mol)
hydroxy,Nc1ccc(C(N)(O)CO)cc1,[NH]C(O)(CO)c1ccc(N)cc1 + [H],102.2
2-thienyl,Nc1ccc(C(N)(O)Cc2cccs2)cc1,[NH]C(O)(Cc1cccs1)c1ccc(N)cc1 + [H],102.2
aminomethyl,NCCC(N)(O)c1ccc(N)cc1,[NH]C(O)(CCN)c1ccc(N)cc1 + [H],102.3
H,CC(N)(O)c1ccc(N)cc1,CC([NH])(O)c1ccc(N)cc1 + [H],102.8
formyl,Nc1ccc(C(N)(O)CC=O)cc1,[NH]C(O)(CC=O)c1ccc(N)cc1 + [H],102.8
fluoro,Nc1ccc(C(N)(O)CF)cc1,[NH]C(O)(CF)c1ccc(N)cc1 + [H],104.2